A relaxed molecule, calculated positions (Å). Atoms in no particular order

atom x y z
H1 -1.74 -1.78 -0.66
H2 -0.58 -1.60 -2.00
H3 -0.94 -1.10 3.03
C4 -0.03 1.24 -2.15
O5 2.14 1.93 0.38
C6 1.47 1.02 0.80
H7 0.54 2.11 -1.81
N8 -0.90 -0.81 2.07
H9 1.58 0.86 2.95
H10 -2.22 -0.94 -2.14
H11 -0.78 1.57 -2.87
C12 -1.40 -1.12 -1.45
C13 0.45 -0.62 1.63
H14 1.01 -1.52 1.84
N15 1.17 0.60 2.07
P16 -0.87 0.47 -0.71
H17 -1.44 0.04 1.95
H18 0.65 0.54 -2.64
H19 1.24 -0.77 -0.46
C20 0.64 -0.11 0.17

Bonds of each atom but hydrogen, with their lengths:
C4: H7 1.09, H11 1.09, P16 1.84, H18 1.09
O5: C6 1.21
C6: O5 1.21, N15 1.37, C20 1.54
N8: H3 1.00, C13 1.43, H17 1.01
C12: H1 1.08, H2 1.10, H10 1.09, P16 1.83
C13: N8 1.43, H14 1.08, N15 1.48, C20 1.56
N15: C6 1.37, H9 1.01, C13 1.48
P16: C4 1.84, C12 1.83, C20 1.84
C20: C6 1.54, C13 1.56, P16 1.84, H19 1.09

Double bond: O5=C6

SMILES: CP(C)[C@H]1C(=O)N[C@H]1N

Atoms in the order of the SMILES: C12, P16, C4, C20, C6, O5, N15, C13, N8